Geometry and vibrations (calculated, isolated molecules, Å, at the energy minimum):

C#CC[C@H](Br)C(N)=O, C5H6BrNO:

Vibrational wavenumbers, cm⁻¹: 43, 64, 111, 206, 253, 282, 303, 342, 358, 520, 527, 624, 647, 666, 682, 786, 818, 913, 1000, 1057, 1108, 1202, 1249, 1290, 1364, 1405, 1470, 1619, 1760, 2182, 3061, 3112, 3135, 3463, 3602, 3740
Zero-point energy: 64.3 kcal/mol
Entropy at 298.15 K (vibrations below 60 cm^-1 counted as 60): 400.6 J/(mol K)
Rotational constants (GHz): 1.616, 1.173, 0.873

14
C#CC[C@H](Br)C(N)=O
H 1.8819 -2.1417 0.5759
H -0.6713 -0.4368 -2.0074
H 0.1657 -2.1138 0.8654
H -1.5078 1.6010 -0.9367
N 0.9630 -1.8208 0.3332
H 0.2428 1.6552 -1.1696
C -0.2060 1.6474 1.9984
O 1.8015 -0.4357 -1.2488
Br -2.0165 -1.2352 -0.1058
C -0.3725 1.4488 0.8224
H -0.0611 1.8322 3.0337
C -0.5599 1.1834 -0.6010
C -0.5187 -0.3057 -0.9405
C 0.8590 -0.8784 -0.6191

C#CC[C@H](Br)CC#N, C6H6BrN:

Vibrational wavenumbers, cm⁻¹: 51, 92, 132, 138, 237, 279, 334, 365, 371, 449, 620, 653, 670, 671, 860, 912, 944, 960, 1041, 1118, 1199, 1222, 1267, 1337, 1354, 1391, 1468, 1483, 2176, 2303, 3060, 3064, 3110, 3124, 3129, 3460
Zero-point energy: 64.4 kcal/mol
Entropy at 298.15 K (vibrations below 60 cm^-1 counted as 60): 397.5 J/(mol K)
Rotational constants (GHz): 1.882, 0.933, 0.697

14
C#CC[C@H](Br)CC#N
C 0.1674 1.4132 2.3111
C 0.9847 0.3851 -1.7865
C -0.7074 -0.6978 -0.3239
C -0.3821 0.4526 -1.2697
Br -0.7160 -2.3796 -1.3041
H -0.0135 -1.6791 1.4529
H -1.7250 -0.5751 0.0353
H 0.1336 2.3008 2.8930
C 0.2601 -0.8151 0.8495
H 1.2697 -0.9842 0.4719
H -0.4932 1.3900 -0.7220
C 0.2257 0.3960 1.6678
N 2.0739 0.3345 -2.1693
H -1.0779 0.4588 -2.1060

C#CC[C@H](Br)CC(=O)O, C6H7BrO2:

Vibrational wavenumbers, cm⁻¹: 42, 51, 94, 149, 158, 226, 267, 333, 348, 443, 517, 584, 621, 644, 663, 666, 696, 860, 905, 923, 958, 1047, 1131, 1161, 1202, 1218, 1264, 1317, 1347, 1383, 1430, 1462, 1479, 1810, 2179, 3058, 3071, 3107, 3116, 3136, 3464, 3770
Zero-point energy: 74.8 kcal/mol
Entropy at 298.15 K (vibrations below 60 cm^-1 counted as 60): 421.3 J/(mol K)
Rotational constants (GHz): 1.516, 0.689, 0.560

16
C#CC[C@H](Br)CC(=O)O
H -2.0338 -1.1515 -1.0433
Br -0.3590 -2.7147 0.8089
H 1.8998 -0.9142 0.6338
C 1.0398 -0.3112 0.3424
C -2.3363 0.7820 1.5024
H 0.6429 0.1364 1.2535
C -1.8894 0.2233 0.5330
C -0.0088 -1.1707 -0.3348
C 1.5409 0.7822 -0.5628
H 0.3786 -1.5911 -1.2574
O 1.2776 0.9059 -1.7312
H -2.7451 1.2668 2.3535
H 2.6535 2.2792 -0.5502
O 2.3596 1.6226 0.0938
H -1.1044 0.2973 -1.4079
C -1.3159 -0.4423 -0.6338